**Enthalpies of homolysis of CCOc1c(OC(F)(F)F)ccnc1CNC(C)=O (calculated, isolated molecules, 298.15 K, from a machine-learned potential, ±3 kJ/mol)**

bond  radicals formed                                             enthalpy of homolysis (kJ/mol)
C-C   methyl radical ([CH3]) + [CH2]Oc1c(OC(F)(F)F)ccnc1CNC(C)=O  380
C-O   ethyl radical ([CH2]C) + CC(=O)NCc1nccc(OC(F)(F)F)c1[O]     276
C-O   CC[O] + CC(=O)NCc1[c]c(OC(F)(F)F)ccn1                       420
C-O   CCOc1[c]ccnc1CNC(C)=O + [O]C(F)(F)F                         443
C-O   CCOc1c([O])ccnc1CNC(C)=O + F[C](F)F                         328
C-F   CCOc1c(O[C](F)F)ccnc1CNC(C)=O + fluorine atom ([F])         530
C-C   CCOc1[c]nccc1OC(F)(F)F + [CH2]NC(C)=O                       386
C-N   [CH2]c1nccc(OC(F)(F)F)c1OCC + CC([NH])=O                    361
C-N   CCOc1c(OC(F)(F)F)ccnc1C[NH] + acetyl radical (C[C]=O)       410
C-C   CCOc1c(OC(F)(F)F)ccnc1CN[C]=O + methyl radical ([CH3])      373
C-H   [CH2]COc1c(OC(F)(F)F)ccnc1CNC(C)=O + hydrogen atom ([H])    430
C-H   C[CH]Oc1c(OC(F)(F)F)ccnc1CNC(C)=O + hydrogen atom ([H])     406
C-H   CCOc1c(OC(F)(F)F)[c]cnc1CNC(C)=O + hydrogen atom ([H])      477
C-H   CCOc1c(OC(F)(F)F)c[c]nc1CNC(C)=O + hydrogen atom ([H])      453
C-H   CCOc1c(OC(F)(F)F)ccnc1[CH]NC(C)=O + hydrogen atom ([H])     334
N-H   CCOc1c(OC(F)(F)F)ccnc1C[N]C(C)=O + hydrogen atom ([H])      455
C-H   [CH2]C(=O)NCc1nccc(OC(F)(F)F)c1OCC + hydrogen atom ([H])    412